Tautomers, calculated (isolated molecules, 298.15 K, ±0.4 to 0.9 kcal/mol)

tautomer A	tautomer B	ΔH (A to B) (kcal/mol)	ΔG (A to B) (kcal/mol)
NC(=O)c1cnnnc1	N=C(O)c1cnnnc1	12.3	12.6
NC(=O)c1cnon1	N=C(O)c1cnon1	13.2	13.7
NC(=O)c1cnsc1	N=C(O)c1cnsc1	11.0	11.5
NC(=O)c1nc(C(O)OCB(O)O)ns1	N=C(O)c1nc(C(O)OCB(O)O)ns1	17.8	18.2
NC(=O)c1nc(Cc2cccc3nc(F)cnc23)cs1	N=C(O)c1nc(Cc2cccc3nc(F)cnc23)cs1	13.3	13.7
NC(=O)c1nccnn1	N=C(O)c1nccnn1	11.7	12.4